## Reaction enthalpies from bond strengths (calculated, isolated molecules, 298.15 K, bond dissociation enthalpies in kJ/mol, machine-learned potential, ±2 kJ/mol)

CC(=O)OCCOC=O + methane, C -> acetone, CC(C)=O + O=COCCO: ΔH 63.0 kJ/mol
  broken: C-O in CC(=O)OCCOC=O 423.8, C-H in methane, C 438.0
  formed: C-C in acetone, CC(C)=O 352.2, O-H in O=COCCO 446.6